# Computed conformers (gas phase, atoms numbered as in the SMILES, hydrogens last, ±0.4 kJ/mol)

## CNC(=O)c1c(NNB(O)O)cccc1N(C)c1ccon1

| conformer | shape | energy above the lowest (kJ/mol) |
| --- | --- | --- |
| 1 | C1-N2-C3-O4 -5°; N2-C3-C5-C6 147°; C5-C6-N7-N8 163°; C6-N7-N8-B9 -80°; N7-N8-B9-O10 -179°; hydrogen bond N7-H···O4 1.87 Å | 0.00 |
| 2 | C1-N2-C3-O4 11°; N2-C3-C5-C6 -78°; C5-C6-N7-N8 -39°; C6-N7-N8-B9 -63°; N7-N8-B9-O10 -24°; hydrogen bond O11-H···O4 2.26 Å | 26.50 |
| 3 | C1-N2-C3-O4 1°; N2-C3-C5-C6 -126°; C5-C6-N7-N8 -168°; C6-N7-N8-B9 -111°; N7-N8-B9-O10 -1°; hydrogen bond N2-H···N22 2.18 Å; hydrogen bond N7-H···O4 2.06 Å | 28.14 |
| 4 | C1-N2-C3-O4 -175°; N2-C3-C5-C6 -123°; C5-C6-N7-N8 -168°; C6-N7-N8-B9 -110°; N7-N8-B9-O10 179°; hydrogen bond N7-H···O4 2.09 Å | 31.55 |
| 5 | C1-N2-C3-O4 -2°; N2-C3-C5-C6 -51°; C5-C6-N7-N8 -168°; C6-N7-N8-B9 -114°; N7-N8-B9-O10 -4° | 52.53 |

## Cc1ccc([C@H]2N[C@@H]2B(O)O)cc1

| conformer | shape | energy above the lowest (kJ/mol) |
| --- | --- | --- |
| 1 | C4-C5-C6-N7 139°; N7-C8-B9-O10 -6°; C8-B9-O10-H22 6°; C8-B9-O11-H23 180°; hydrogen bond O10-H···N7 2.18 Å | 0.00 |
| 2 | C4-C5-C6-N7 166°; N7-C8-B9-O10 -21°; C8-B9-O10-H22 -178°; C8-B9-O11-H23 -1° | 4.85 |

## Nc1ccc(C(=O)O)nc1

| conformer | shape | energy above the lowest (kJ/mol) |
| --- | --- | --- |
| 1 | H11-N1-C2-C3 -159°; C4-C5-C6-O7 1°; C5-C6-O8-H15 0°; hydrogen bond O8-H···N9 1.99 Å | 0.00 |
| 2 | H11-N1-C2-C3 160°; C4-C5-C6-O7 0°; C5-C6-O8-H15 -180° | 14.87 |
| 3 | H11-N1-C2-C3 26°; C4-C5-C6-O7 -180°; C5-C6-O8-H15 180° | 20.22 |

## COC(=O)OB(O)c1nc(Cl)nc(C(C)C)n1

| conformer | shape | energy above the lowest (kJ/mol) |
| --- | --- | --- |
| 1 | C1-O2-C3-O4 0°; O2-C3-O5-B6 179°; C3-O5-B6-O7 -1°; O5-B6-O7-H21 1°; O5-B6-C8-N9 -23°; hydrogen bond O7-H···O4 1.87 Å | 0.00 |
| 2 | C1-O2-C3-O4 0°; O2-C3-O5-B6 180°; C3-O5-B6-O7 0°; O5-B6-O7-H21 0°; O5-B6-C8-N9 0°; hydrogen bond O7-H···O4 1.87 Å | 0.27 |
| 3 | C1-O2-C3-O4 -2°; O2-C3-O5-B6 -144°; C3-O5-B6-O7 -150°; O5-B6-O7-H21 -179°; O5-B6-C8-N9 12° | 2.53 |
| 4 | C1-O2-C3-O4 0°; O2-C3-O5-B6 -144°; C3-O5-B6-O7 -161°; O5-B6-O7-H21 4°; O5-B6-C8-N9 -146° | 11.29 |
| 5 | C1-O2-C3-O4 8°; O2-C3-O5-B6 49°; C3-O5-B6-O7 -167°; O5-B6-O7-H21 3°; O5-B6-C8-N9 -155° | 14.76 |

## C/C=C\C=N/C(F)(F)F

| conformer | shape | energy above the lowest (kJ/mol) |
| --- | --- | --- |
| 1 | C2-C3-C4-N5 -179°; C4-N5-C6-F7 -62° | 0.00 |
| 2 | C2-C3-C4-N5 -85°; C4-N5-C6-F7 -50° | 20.39 |

## CO/C=C\N(C)CC(C)=O

| conformer | shape | energy above the lowest (kJ/mol) |
| --- | --- | --- |
| 1 | C1-O2-C3-C4 -133°; C3-C4-N5-C6 147°; C4-N5-C7-C8 66°; N5-C7-C8-C9 -166° | 0.00 |
| 2 | C1-O2-C3-C4 -155°; C3-C4-N5-C6 159°; C4-N5-C7-C8 89°; N5-C7-C8-C9 -59° | 9.38 |
| 3 | C1-O2-C3-C4 -152°; C3-C4-N5-C6 -161°; C4-N5-C7-C8 -85°; N5-C7-C8-C9 39° | 9.95 |
| 4 | C1-O2-C3-C4 -152°; C3-C4-N5-C6 5°; C4-N5-C7-C8 -87°; N5-C7-C8-C9 49° | 12.75 |
| 5 | C1-O2-C3-C4 -56°; C3-C4-N5-C6 -58°; C4-N5-C7-C8 -68°; N5-C7-C8-C9 -36° | 17.34 |